# Calculated electron affinities of radicals (isolated molecules, 298.15 K, ±0.02 eV)

radical: anion, electron affinity (eV)
CSC1CC1B([O])O: CSC1CC1B([O-])O, 3.269